## Tautomers (calculated, isolated molecules, 298.15 K, ±0.018 eV)

| tautomer A | tautomer B | ΔH (A to B) (eV) | ΔG (A to B) (eV) |
| --- | --- | --- | --- |
| O=CCCC(=O)C(F)F | O=C(CC=CO)C(F)F | 0.395 | 0.392 |
| O=CCCC(=O)C(F)F | O=CCCC(O)=C(F)F | 0.690 | 0.669 |
| O=CCCC(=O)C(F)F | O=CCC=C(O)C(F)F | 0.323 | 0.295 |
| O=CCCC(=O)C(F)F | OC=CC=C(O)C(F)F | 0.540 | 0.539 |